## Dissociation curves, computed (isolated molecules, molecules kept rigid in the shapes that they have in contact, zero with the same shapes far apart, from a machine-learned potential, ±0.4 kJ/mol)

### CO/C=C/CCl and acetamide, CC(N)=O, Cl···H

| distance (Å) | interaction energy (kJ/mol) |
| --- | --- |
| 2.06 | -14.8 |
| 2.26 | -26.6 |
| 2.46 | -29.2 |
| 2.66 | -27.8 |
| 2.86 | -24.8 |
| 3.16 | -19.8 |
| 3.46 | -15.4 |
| 3.96 | -10.2 |
| 4.46 | -7.0 |
| 5.46 | -3.6 |
| 6.46 | -2.1 |
| 8.46 | -1.0 |

### CC(=O)C1=CC1 and thiophene, c1ccsc1, C···S

| distance (Å) | interaction energy (kJ/mol) |
| --- | --- |
| 3.20 | -9.6 |
| 3.40 | -18.1 |
| 3.60 | -20.0 |
| 3.80 | -18.9 |
| 4.00 | -16.6 |
| 4.30 | -12.8 |
| 4.60 | -9.5 |
| 5.10 | -5.7 |
| 5.60 | -3.4 |
| 6.60 | -1.4 |
| 7.60 | -0.7 |
| 9.60 | -0.2 |

### S=CC1CC1 and hydrogen cyanide, C#N, S···H

| distance (Å) | interaction energy (kJ/mol) |
| --- | --- |
| 2.18 | -10.7 |
| 2.38 | -19.1 |
| 2.58 | -20.9 |
| 2.78 | -19.8 |
| 2.98 | -17.6 |
| 3.28 | -13.9 |
| 3.58 | -10.7 |
| 4.08 | -7.0 |
| 4.58 | -4.7 |
| 5.58 | -2.3 |
| 6.58 | -1.2 |
| 8.58 | -0.5 |

### N=C(O)CS and dimethyl ether, COC, H···O

| distance (Å) | interaction energy (kJ/mol) |
| --- | --- |
| 1.32 | -7.8 |
| 1.52 | -37.9 |
| 1.72 | -44.2 |
| 1.92 | -40.9 |
| 2.12 | -34.7 |
| 2.42 | -25.2 |
| 2.72 | -17.7 |
| 3.22 | -9.8 |
| 3.72 | -5.6 |
| 4.72 | -2.1 |
| 5.72 | -0.9 |
| 7.72 | -0.3 |

### N#CCC(N)=O and ethane, CC, C···C

| distance (Å) | interaction energy (kJ/mol) |
| --- | --- |
| 3.09 | -3.8 |
| 3.29 | -8.9 |
| 3.49 | -10.0 |
| 3.69 | -9.4 |
| 3.89 | -8.1 |
| 4.19 | -6.0 |
| 4.49 | -4.3 |
| 4.99 | -2.4 |
| 5.49 | -1.4 |
| 6.49 | -0.5 |
| 7.49 | -0.3 |
| 9.49 | -0.1 |

### COCBr and hydrogen fluoride, F, O···H

| distance (Å) | interaction energy (kJ/mol) |
| --- | --- |
| 1.31 | -0.8 |
| 1.51 | -27.4 |
| 1.71 | -32.7 |
| 1.91 | -30.1 |
| 2.11 | -25.3 |
| 2.41 | -18.2 |
| 2.71 | -12.8 |
| 3.21 | -7.3 |
| 3.71 | -4.5 |
| 4.71 | -2.0 |
| 5.71 | -1.0 |
| 7.71 | -0.4 |